Reaction thermochemistry (calculated, gas phase, 298.15 K, machine-learned potential, ±3 kJ/mol)

reaction: ΔH (kJ/mol) | ΔG (kJ/mol) | log10 K
- CS(=O)(=O)CNC(=O)C(S)CC(F)(F)F + O (water) ⇌ CS(=O)(=O)CN + O=C(O)C(S)CC(F)(F)F: 30.0 | 19.1 | -3.4
- CS(=O)(=O)CNC(=O)C(S)CC(F)(F)F + C (methane) ⇌ CC(=O)NCS(C)(=O)=O + FC(F)(F)CCS: 11.7 | -6.8 | 1.2
- CS(=O)(=O)CNC(=O)C(S)CC(F)(F)F + C (methane) ⇌ CCC(S)C(=O)NCS(C)(=O)=O + FC(F)F (fluoroform): 39.5 | 30.5 | -5.3
- CS(=O)(=O)CNC(=O)C(S)CC(F)(F)F + ClCl (chlorine) ⇌ CS(=O)(=O)C(Cl)NC(=O)C(S)CC(F)(F)F + Cl (hydrogen chloride): -100.5 | -98.0 | 17.2
- CS(=O)(=O)CNC(=O)C(S)CC(F)(F)F + ClCl (chlorine) ⇌ CS(=O)(=O)CNC(=O)C(S)(Cl)CC(F)(F)F + Cl (hydrogen chloride): -99.8 | -95.1 | 16.7
- FC(F)(F)c1cc[nH]c1 + O[N+](=O)[O-] (nitric acid) ⇌ O=[N+]([O-])c1[nH]ccc1C(F)(F)F + O (water): -105.8 | -98.0 | 17.2
- FC(F)(F)c1cc[nH]c1 + ClCl (chlorine) ⇌ FC(F)(F)c1c[nH]cc1Cl + Cl (hydrogen chloride): -105.2 | -102.6 | 18.0
- FC(F)(F)c1cc[nH]c1 + C (methane) ⇌ Cc1cc[nH]c1 + FC(F)F (fluoroform): 32.0 | 24.0 | -4.2
- FC(F)(F)c1cc[nH]c1 + ClCl (chlorine) ⇌ FC(F)(F)c1c[nH]c(Cl)c1 + Cl (hydrogen chloride): -109.5 | -107.7 | 18.9
- FC(F)(F)c1cc[nH]c1 + O[N+](=O)[O-] (nitric acid) ⇌ O=[N+]([O-])c1cc(C(F)(F)F)c[nH]1 + O (water): -119.3 | -112.8 | 19.8
- O=c1cc(C2CC2)cc[nH]1 + [H][H] (hydrogen) ⇌ CCCc1cc[nH]c(=O)c1: -148.1 | -116.3 | 20.4
- O=c1cc(C2CC2)cc[nH]1 + ClCl (chlorine) ⇌ O=c1cc(C2CC2Cl)cc[nH]1 + Cl (hydrogen chloride): -114.2 | -112.4 | 19.7
- O=c1cc(C2CC2)cc[nH]1 + ClCl (chlorine) ⇌ O=c1[nH]ccc(C2CC2)c1Cl + Cl (hydrogen chloride): -112.7 | -110.5 | 19.4
- O=c1cc(C2CC2)cc[nH]1 + O[N+](=O)[O-] (nitric acid) ⇌ O=c1cc(C2CC2)cc([N+](=O)[O-])[nH]1 + O (water): -116.7 | -111.0 | 19.4
- O=c1cc(C2CC2)cc[nH]1 + O[N+](=O)[O-] (nitric acid) ⇌ O=c1cc(C2CC2)c([N+](=O)[O-])c[nH]1 + O (water): -107.0 | -101.0 | 17.7
- O=c1cc(C2CC2)cc[nH]1 + [H][H] (hydrogen) ⇌ CC(C)c1cc[nH]c(=O)c1: -152.3 | -119.8 | 21.0
- O=c1cc(C2CC2)cc[nH]1 + ClCl (chlorine) ⇌ O=c1cc(C2CC2)c(Cl)c[nH]1 + Cl (hydrogen chloride): -107.0 | -105.7 | 18.5
- O=c1cc(C2CC2)cc[nH]1 + ClCl (chlorine) ⇌ O=c1cc(C2(Cl)CC2)cc[nH]1 + Cl (hydrogen chloride): -113.4 | -110.8 | 19.4